Calculated positions (Å), relaxed molecules. Atoms in the order of the SMILES, hydrogens last

Positions:
O1 1.817 1.613 -1.270
C2 1.421 0.491 -1.368
O3 1.720 -0.299 -2.434
C4 1.106 -1.585 -2.286
C5 0.005 -1.402 -1.260
F6 -1.146 -0.970 -1.906
C7 0.553 -0.287 -0.391
C8 -0.461 0.558 0.342
C9 -1.304 -0.112 1.449
C10 -1.197 1.205 2.250
C11 0.040 1.566 1.399
H12 0.714 -1.890 -3.252
H13 1.852 -2.301 -1.941
H14 -0.246 -2.314 -0.723
H15 1.240 -0.740 0.333
H16 -1.112 1.057 -0.374
H17 -2.292 -0.482 1.184
H18 -0.740 -0.911 1.935
H19 -2.034 1.865 2.030
H20 -1.074 1.135 3.328
H21 0.958 1.209 1.868
H22 0.181 2.596 1.086

Bonds of each atom but hydrogen, with their lengths:
O1: C2 1.194
C2: O1 1.194, O3 1.360, C7 1.521
O3: C2 1.360, C4 1.433
C4: O3 1.433, C5 1.516, H12 1.086, H13 1.090
C5: C4 1.516, F6 1.389, C7 1.516, H14 1.088
F6: C5 1.389
C7: C2 1.521, C5 1.516, C8 1.510, H15 1.096
C8: C7 1.510, C9 1.544, C11 1.544, H16 1.089
C9: C8 1.544, C10 1.545, H17 1.088, H18 1.092
C10: C9 1.545, C11 1.544, H19 1.088, H20 1.087
C11: C8 1.544, C10 1.544, H21 1.091, H22 1.086

Double bond: O1=C2

C5 [C@H]: H14, F6, C7 anticlockwise seen from C4

SMILES: O=C1OC[C@H](F)[C@@H]1C1CCC1

Positions:
O1 -2.162 -4.176 1.488
B2 -1.157 -3.455 0.909
O3 0.119 -3.936 0.986
C4 -1.365 -2.122 0.169
C5 -2.488 -1.355 -0.095
C6 -2.096 -0.207 -0.827
C7 -0.736 -0.310 -0.990
O8 0.134 0.502 -1.645
C9 0.826 1.426 -0.886
C10 1.748 2.203 -1.578
C11 2.485 3.156 -0.890
C12 2.305 3.335 0.479
C13 1.380 2.551 1.154
C14 0.630 1.590 0.479
N15 -0.300 -1.449 -0.397
H16 -3.024 -3.773 1.385
H17 0.162 -4.768 1.462
H18 -3.495 -1.594 0.204
H19 -2.712 0.594 -1.192
H20 1.873 2.048 -2.640
H21 3.202 3.762 -1.427
H22 2.881 4.078 1.011
H23 1.230 2.683 2.216
H24 -0.095 0.985 1.004
H25 0.653 -1.768 -0.378

Bonds of each atom but hydrogen, with their lengths:
O1: B2 1.366, H16 0.957
B2: O1 1.366, O3 1.366, C4 1.539
O3: B2 1.366, H17 0.960
C4: B2 1.539, C5 1.385, N15 1.381
C5: C4 1.385, C6 1.417, H18 1.077
C6: C5 1.417, C7 1.374, H19 1.074
C7: C6 1.374, O8 1.358, N15 1.356
O8: C7 1.358, C9 1.382
C9: O8 1.382, C10 1.390, C14 1.389
C10: C9 1.390, C11 1.387, H20 1.081
C11: C10 1.387, C12 1.392, H21 1.082
C12: C11 1.392, C13 1.388, H22 1.080
C13: C12 1.388, C14 1.393, H23 1.081
C14: C9 1.389, C13 1.393, H24 1.080
N15: C4 1.381, C7 1.356, H25 1.005

Aromatic bonds: C4:C5, C4:N15, C5:C6, C6:C7, C7:N15, C9:C10, C9:C14, C10:C11, C11:C12, C12:C13, C13:C14

SMILES: OB(O)c1ccc(Oc2ccccc2)[nH]1